Vibrations (calculated, gas phase, harmonic)

CCNC(=O)C[N+](=O)[O-], C4H8N2O3

Harmonic vibrations (cm^-1): 42, 50, 80, 109, 171, 228, 306, 368, 434, 456, 536, 555, 657, 694, 780, 794, 903, 949, 958, 1006, 1104, 1136, 1186, 1219, 1288, 1328, 1343, 1398, 1411, 1420, 1460, 1490, 1502, 1513, 1578, 1615, 1755, 3045, 3077, 3110, 3117, 3130, 3142, 3204, 3612
Zero-point energy: 354 kJ/mol
Entropy at 298.15 K (vibrations below 60 cm^-1 counted as 60): 407.6 J/(mol K)
Rotational constants (GHz): 3.250, 0.935, 0.803

CCNC(=O)Cc1ccc(OC)cc1, C11H15NO2

Harmonic vibrations (cm^-1): 18, 28, 46, 69, 93, 100, 166, 212, 233, 260, 294, 326, 342, 362, 423, 433, 448, 476, 527, 573, 619, 646, 651, 734, 770, 785, 828, 843, 864, 909, 938, 941, 955, 979, 1032, 1082, 1104, 1126, 1136, 1181, 1183, 1195, 1202, 1214, 1234, 1277, 1290, 1327, 1336, 1342, 1352, 1396, 1417, 1454, 1467, 1480, 1485, 1499, 1507, 1513, 1518, 1556, 1563, 1627, 1665, 1734, 3023, 3042, 3063, 3068, 3091, 3110, 3111, 3124, 3139, 3160, 3172, 3176, 3206, 3221, 3639
Zero-point energy: 644 kJ/mol
Entropy at 298.15 K (vibrations below 60 cm^-1 counted as 60): 501.3 J/(mol K)
Rotational constants (GHz): 1.367, 0.320, 0.292

CN(C)CC(=O)NCC(C)(C)C, C9H20N2O

Harmonic vibrations (cm^-1): 42, 54, 61, 90, 102, 160, 214, 245, 257, 260, 264, 271, 282, 317, 346, 366, 379, 402, 406, 424, 489, 534, 590, 672, 692, 761, 859, 893, 929, 952, 953, 959, 979, 1004, 1053, 1068, 1071, 1088, 1124, 1129, 1180, 1208, 1244, 1253, 1272, 1296, 1306, 1310, 1345, 1378, 1392, 1402, 1404, 1431, 1444, 1465, 1478, 1484, 1486, 1489, 1493, 1494, 1506, 1509, 1511, 1514, 1519, 1524, 1568, 1747, 2959, 2963, 2993, 3021, 3024, 3031, 3036, 3078, 3081, 3082, 3096, 3100, 3102, 3104, 3107, 3108, 3116, 3127, 3130, 3594
Zero-point energy: 761 kJ/mol
Entropy at 298.15 K (vibrations below 60 cm^-1 counted as 60): 499.4 J/(mol K)
Rotational constants (GHz): 1.598, 0.494, 0.441

CN(C)CC(=O)NCC1CC1, C8H16N2O

Harmonic vibrations (cm^-1): 28, 57, 73, 89, 103, 169, 240, 260, 268, 307, 338, 366, 379, 399, 474, 520, 588, 670, 691, 785, 806, 847, 867, 892, 955, 960, 1008, 1030, 1053, 1070, 1074, 1084, 1116, 1125, 1137, 1178, 1197, 1205, 1210, 1229, 1265, 1304, 1310, 1321, 1370, 1378, 1435, 1446, 1466, 1476, 1485, 1487, 1494, 1507, 1509, 1520, 1520, 1564, 1746, 2958, 2962, 2992, 3055, 3078, 3079, 3081, 3113, 3124, 3128, 3144, 3147, 3154, 3231, 3244, 3589
Zero-point energy: 631 kJ/mol
Entropy at 298.15 K (vibrations below 60 cm^-1 counted as 60): 458.9 J/(mol K)
Rotational constants (GHz): 2.077, 0.574, 0.529